Calculated positions (Å), a relaxed molecule. Atoms in the order of the SMILES, hydrogens last

atom x y z
C1 -2.044 -3.926 2.312
C2 -1.522 -3.540 1.149
C3 -0.717 -2.287 0.985
S4 -1.666 -1.240 -0.194
C5 -0.643 0.170 -0.282
C6 -1.122 1.386 -0.582
C7 -0.318 2.594 -0.775
C8 1.082 2.597 -0.750
C9 1.798 3.771 -0.923
C10 1.116 4.964 -1.133
Cl11 2.012 6.429 -1.356
C12 -0.269 4.994 -1.170
C13 -0.973 3.810 -0.992
C14 0.684 -2.541 0.491
C15 1.721 -2.005 1.141
C16 0.856 -3.392 -0.732
H17 -1.909 -3.338 3.211
H18 -2.619 -4.836 2.392
H19 -1.679 -4.137 0.259
H20 -0.677 -1.755 1.935
H21 0.415 -0.013 -0.135
H22 -2.195 1.511 -0.693
H23 1.626 1.675 -0.601
H24 2.878 3.767 -0.903
H25 -0.785 5.927 -1.336
H26 -2.055 3.829 -1.017
H27 1.579 -1.399 2.025
H28 2.736 -2.175 0.807
H29 1.898 -3.409 -1.043
H30 0.543 -4.419 -0.538
H31 0.249 -3.014 -1.553

Bonds of each atom but hydrogen, with their lengths:
C1: C2 1.332, H17 1.083, H18 1.079
C2: C1 1.332, C3 1.498, H19 1.083
C3: C2 1.498, S4 1.840, C14 1.507, H20 1.090
S4: C3 1.840, C5 1.744
C5: S4 1.744, C6 1.341, H21 1.084
C6: C5 1.341, C7 1.464, H22 1.086
C7: C6 1.464, C8 1.400, C13 1.398
C8: C7 1.400, C9 1.386, H23 1.081
C9: C8 1.386, C10 1.390, H24 1.080
C10: C9 1.390, Cl11 1.732, C12 1.386
Cl11: C10 1.732
C12: C10 1.386, C13 1.389, H25 1.079
C13: C7 1.398, C12 1.389, H26 1.082
C14: C3 1.507, C15 1.336, C16 1.500
C15: C14 1.336, H27 1.081, H28 1.082
C16: C14 1.500, H29 1.088, H30 1.091, H31 1.089

Double bonds: C1=C2, C5=C6, C14=C15
Aromatic bonds: C7:C8, C7:C13, C8:C9, C9:C10, C10:C12, C12:C13

C3 [C@H]: H20, S4, C14 anticlockwise seen from C2
C5=C6 E: S4 and C7 on opposite sides

SMILES: C=C[C@H](S/C=C/c1ccc(Cl)cc1)C(=C)C